**Geometry and vibrations (computed, gas phase, Å, at the energy minimum)**

**COC(F)(F)[C@H]1CC[C@]2(O[C@H]3CCCO[C@@H]3F)CC[C@@H]12, C14H21F3O3**

Harmonic vibrations (cm^-1): 24, 34, 56, 68, 82, 97, 108, 145, 169, 186, 208, 222, 234, 246, 281, 302, 305, 350, 362, 405, 432, 443, 498, 499, 514, 532, 576, 586, 596, 639, 658, 725, 737, 763, 800, 838, 849, 858, 872, 896, 899, 913, 922, 935, 955, 993, 1000, 1010, 1032, 1042, 1052, 1057, 1064, 1077, 1101, 1105, 1128, 1153, 1160, 1174, 1181, 1189, 1199, 1208, 1214, 1234, 1237, 1252, 1253, 1257, 1271, 1294, 1310, 1314, 1317, 1330, 1336, 1342, 1363, 1371, 1392, 1399, 1402, 1418, 1443, 1455, 1481, 1483, 1485, 1488, 1491, 1501, 1505, 1507, 1519, 1522, 3023, 3038, 3040, 3049, 3058, 3061, 3062, 3075, 3078, 3085, 3097, 3098, 3114, 3114, 3117, 3130, 3132, 3137, 3143, 3165, 3173
Zero-point energy: 908.6 kJ/mol
Entropy at 298.15 K (vibrations below 60 cm^-1 counted as 60): 578.0 J/(mol K)
Rotational constants (GHz): 0.517, 0.262, 0.230

41
COC(F)(F)[C@H]1CC[C@]2(O[C@H]3CCCO[C@@H]3F)CC[C@@H]12
F 1.70 0.03 1.11
H 0.77 4.13 0.34
F 2.25 -1.59 2.42
H 4.01 0.13 0.24
C 0.14 -2.05 -0.66
O -0.57 0.20 -0.36
H -2.48 0.78 -0.90
H 4.46 -1.02 1.53
C -1.81 1.91 0.82
H -0.72 1.71 -2.45
H -1.65 -2.18 -2.47
H -0.44 -0.82 2.11
O 0.04 2.95 -1.11
C 0.44 -1.56 -2.09
C -1.10 -1.29 -2.17
C 4.13 -0.92 0.50
C -1.04 -1.12 -0.62
H 4.86 -1.38 -0.17
H -0.32 -3.04 -0.81
H -0.81 -2.52 2.35
H -0.73 3.23 2.16
C -1.03 2.21 -1.53
H -1.45 -0.43 -2.74
H -2.65 2.60 0.70
H -2.27 -2.58 0.39
H -2.56 -0.94 0.98
H 0.86 -2.28 -2.79
C 1.90 -1.31 1.12
H -0.94 4.39 -0.01
C -1.80 -1.61 0.60
H 0.26 1.97 1.41
C 0.68 -2.13 0.77
C -0.56 2.67 1.24
H 1.00 -3.15 0.99
H -2.09 1.17 1.57
F -2.10 3.05 -1.86
H 1.01 -0.63 -2.11
O 2.92 -1.64 0.28
C -1.56 1.21 -0.51
C -0.60 -1.77 1.60
C -0.17 3.63 0.13

**COC(F)(F)[C@H]1CC[C@]2(O[C@@H]3CCCO[C@H]3F)CC[C@H]12, C14H21F3O3**

Harmonic vibrations (cm^-1): 25, 30, 44, 61, 76, 85, 120, 149, 159, 174, 185, 204, 220, 246, 264, 282, 330, 345, 356, 378, 412, 425, 486, 503, 512, 529, 566, 572, 588, 640, 675, 729, 734, 762, 808, 828, 851, 874, 883, 907, 911, 919, 943, 947, 974, 982, 997, 1011, 1031, 1045, 1051, 1069, 1072, 1075, 1100, 1115, 1138, 1153, 1161, 1167, 1184, 1189, 1200, 1206, 1229, 1234, 1240, 1250, 1257, 1261, 1267, 1289, 1301, 1314, 1315, 1328, 1330, 1348, 1357, 1365, 1371, 1392, 1399, 1417, 1430, 1444, 1479, 1482, 1485, 1490, 1490, 1502, 1505, 1507, 1519, 1522, 3041, 3042, 3043, 3054, 3055, 3060, 3064, 3064, 3067, 3072, 3099, 3107, 3109, 3114, 3115, 3123, 3127, 3130, 3140, 3146, 3175
Zero-point energy: 907.5 kJ/mol
Entropy at 298.15 K (vibrations below 60 cm^-1 counted as 60): 585.9 J/(mol K)
Rotational constants (GHz): 0.580, 0.195, 0.176

41
COC(F)(F)[C@H]1CC[C@]2(O[C@@H]3CCCO[C@H]3F)CC[C@H]12
H -2.65 -1.24 -1.76
H 1.23 -3.65 -1.99
C -1.37 1.81 0.75
H 1.95 0.09 -2.04
H 0.04 -3.50 -0.70
H -0.59 4.02 4.01
F 0.39 1.68 2.33
H -1.23 -0.21 1.64
C -2.24 -1.16 -0.75
C -2.97 -0.26 0.27
C 2.06 -0.98 -1.89
H 0.58 1.91 -0.18
H 1.80 -2.67 0.85
C 0.97 -3.09 -1.09
C -0.47 2.06 -0.47
C -0.88 0.96 -1.45
F 2.40 -1.54 -3.13
C -0.99 -0.28 -0.55
C 0.74 -1.63 -1.47
H -2.06 -2.16 -0.35
H 0.04 -1.55 -2.30
H -1.86 1.19 -1.87
C 0.00 4.25 3.13
H 2.32 -4.21 0.17
O -0.59 3.66 1.96
C -0.78 2.32 2.03
H 1.02 3.90 3.26
C 3.33 -2.52 -0.64
H -3.58 0.51 -0.21
H -0.57 3.06 -0.87
O 0.25 -0.92 -0.34
C -1.60 0.29 0.74
H 3.69 -3.06 -1.52
O 3.08 -1.16 -1.00
C 2.09 -3.18 -0.07
H -3.57 -0.77 1.02
H 4.14 -2.47 0.09
H -0.19 0.82 -2.28
F -1.61 2.01 3.08
H -0.00 5.32 2.94
H -2.32 2.33 0.63